## Computed reaction thermochemistry (isolated molecules, 298.15 K, from a machine-learned potential, ±0.6 kcal/mol)

reaction	heat of reaction (kcal/mol)
OCN1CCC(Cl)CC1 → OCN1CC=CCC1 + Cl	16.8
OCN1CCC(Cl)CC1 + ClCl → OCN1CCC(Cl)C(Cl)C1 + Cl	-29.5
OCN1CCC(Cl)CC1 → O=CN1CCC(Cl)CC1 + [H][H]	1.6
OCN1CCC(Cl)CC1 + ClCl → OCN1CCC(Cl)(Cl)CC1 + Cl	-28.9
OCN1CCC(Cl)CC1 + O → OCN1CCC(O)CC1 + Cl	5.7
OCN1CCC(O)CC1 + ClCl → OC1CCN(C(O)Cl)CC1 + Cl	-36.8
OCN1CCC(O)CC1 → OCN1CC=CCC1 + O	11.1
OCN1CCC(O)CC1 + ClCl → OCN1CCC(O)C(Cl)C1 + Cl	-32.8
OCN1CCC(O)CC1 → O=CN1CCC(O)CC1 + [H][H]	1.3
OCN1CCC(O)CC1 → O=C1CCN(CO)CC1 + [H][H]	15.2
OCN1CCC(c2ccccc2)CC1 + ClCl → OCN1CCC(c2cccc(Cl)c2)CC1 + Cl	-29.8
OCN1CCC(c2ccccc2)CC1 + ClCl → OCN1CCC(c2ccccc2)C(Cl)C1 + Cl	-31.3
OCN1CCC(c2ccccc2)CC1 → O=CN1CCC(c2ccccc2)CC1 + [H][H]	1.3
OCN1CCC(c2ccccc2)CC1 + ClCl → OCN1CCC(c2ccccc2)CC1Cl + Cl	-37.7
OCN1CCC(c2ccccc2)CC1 + O[N+](=O)[O-] → O=[N+]([O-])c1ccc(C2CCN(CO)CC2)cc1 + O	-31.1
OCN1CCC(c2ccccc2)CC1 + O[N+](=O)[O-] → O=[N+]([O-])c1ccccc1C1CCN(CO)CC1 + O	-26.5
OCN1CCCCC1 + ClCl → OCN1CCCC(Cl)C1 + Cl	-32.0
OCN1CCCCC1 + ClCl → OC(Cl)N1CCCCC1 + Cl	-37.0
OCN1CCCCC1 → O=CN1CCCCC1 + [H][H]	1.0
ON1CCC(Br)CC1 + ClCl → ON1CCC(Cl)(Br)CC1 + Cl	-28.2
ON1CCC(Br)CC1 + ClCl → ON1CCC(Br)CC1Cl + Cl	-30.8
ON1CCC(Br)CC1 + Cl → ON1CCC(Cl)CC1 + Br	1.6
ON1CCC(Br)CC1 → ON1CC=CCC1 + Br	18.4
ON1CCC(Br)CC1 + N → NC1CCN(O)CC1 + Br	4.9
ON1CCC(C2CC2)CC1 + [H][H] → CCCC1CCN(O)CC1	-35.4
ON1CCC(C2CC2)CC1 + [H][H] → CC(C)C1CCN(O)CC1	-36.0
ON1CCC(C2CC2)CC1 + ClCl → ON1CCC(Cl)(C2CC2)CC1 + Cl	-32.5
ON1CCC(C2CC2)CC1 + ClCl → ON1CCC(C2(Cl)CC2)CC1 + Cl	-30.2
ON1CCC(F)CC1 + ClCl → ON1CCC(F)C(Cl)C1 + Cl	-29.1
ON1CCC(F)CC1 + ClCl → ON1CCC(F)(Cl)CC1 + Cl	-33.3
ON1CCC(S)CC1 + ClCl → ON1CCC(S)C(Cl)C1 + Cl	-30.3
ON1CCC(S)CC1 + ClCl → ON1CCC(S)(Cl)CC1 + Cl	-29.2
ON1CCC(c2ccccc2)CC1 + O[N+](=O)[O-] → O=[N+]([O-])c1ccccc1C1CCN(O)CC1 + O	-27.6
ON1CCC(c2ccccc2)CC1 + O[N+](=O)[O-] → O=[N+]([O-])c1ccc(C2CCN(O)CC2)cc1 + O	-31.0
ON1CCC(c2ccccc2)CC1 + ClCl → ON1CCC(c2ccccc2)CC1Cl + Cl	-34.7
ON1CCC(c2ccccc2)CC1 + ClCl → ON1CCC(Cl)(c2ccccc2)CC1 + Cl	-30.2
ON1CCC(c2ccccc2)CC1 + ClCl → ON1CCC(c2cccc(Cl)c2)CC1 + Cl	-29.7
ON1CCC(c2ccccc2)CC1 + ClCl → ON1CCC(c2ccccc2Cl)CC1 + Cl	-29.3
ON1CCCCC1 + ClCl → ON1CCCC(Cl)C1 + Cl	-31.0
ON1CCCCC1 + ClCl → ON1CCCCC1Cl + Cl	-31.6
SC1CCN(Br)CC1 + ClCl → SC1CCN(Br)C(Cl)C1 + Cl	-28.9
SC1CCN(Br)CC1 + ClCl → SC1(Cl)CCN(Br)CC1 + Cl	-29.6
SC1CCN(C2CC2)CC1 + [H][H] → CC(C)N1CCC(S)CC1	-35.4
SC1CCN(C2CC2)CC1 + ClCl → SC1CCN(C2CC2)C(Cl)C1 + Cl	-36.6
SC1CCN(C2CC2)CC1 + ClCl → SC1CCN(C2CC2)CC1Cl + Cl	-30.2
SC1CCN(C2CC2)CC1 + [H][H] → CCCN1CCC(S)CC1	-34.2